Bond strengths (calculated, gas phase, 298.15 K, ±0.02 eV)

C=CCC=CCC(F)(F)F

bond	radicals formed	bond dissociation enthalpy (eV)
C-C	vinyl radical, [CH]=C + [CH2]C=CCC(F)(F)F	3.730
C-C	allyl radical, [CH2]C=C + [CH]=CCC(F)(F)F	3.776
C-C	[CH]=CCC=C + [CH2]C(F)(F)F	4.522
C-C	[CH2]C=CCC=C + F[C](F)F	3.757
C-F	C=CCC=CC[C](F)F + fluorine atom, [F]	5.547
C-H	[CH]=CCC=CCC(F)(F)F + hydrogen atom, [H]	4.825
C-H	C=[C]CC=CCC(F)(F)F + hydrogen atom, [H]	4.690
C-H	C=C[CH]C=CCC(F)(F)F + hydrogen atom, [H]	3.367
C-H	C=CC[C]=CCC(F)(F)F + hydrogen atom, [H]	4.718
C-H	C=CCC=[C]CC(F)(F)F + hydrogen atom, [H]	4.784
C-H	C=CCC=C[CH]C(F)(F)F + hydrogen atom, [H]	3.871

O=S(=O)(Cc1ccccc1)NCF

bond	radicals formed	bond dissociation enthalpy (eV)
C-S	O=[S](=O)NCF + benzyl radical, [CH2]c1ccccc1	2.845
C-C	[CH2]S(=O)(=O)NCF + phenyl radical, [c]1ccccc1	4.638
N-S	O=[S](=O)Cc1ccccc1 + [NH]CF	3.307
C-N	[NH]S(=O)(=O)Cc1ccccc1 + [CH2]F	4.191
C-F	[CH2]NS(=O)(=O)Cc1ccccc1 + fluorine atom, [F]	4.953
C-H	O=S(=O)([CH]c1ccccc1)NCF + hydrogen atom, [H]	4.035
C-H	O=S(=O)(Cc1[c]cccc1)NCF + hydrogen atom, [H]	4.933
C-H	O=S(=O)(Cc1c[c]ccc1)NCF + hydrogen atom, [H]	4.901
C-H	O=S(=O)(Cc1cc[c]cc1)NCF + hydrogen atom, [H]	4.901
N-H	O=S(=O)(Cc1ccccc1)[N]CF + hydrogen atom, [H]	4.614
C-H	O=S(=O)(Cc1ccccc1)N[CH]F + hydrogen atom, [H]	4.372

CC(=O)C1CCC(=O)C(F)C1

bond	radicals formed	bond dissociation enthalpy (eV)
C-C	methyl radical, [CH3] + O=[C]C1CCC(=O)C(F)C1	3.639
C-C	acetyl radical, C[C]=O + O=C1CC[CH]CC1F	3.532
C-F	CC(=O)C1C[CH]C(=O)CC1 + fluorine atom, [F]	4.486
C-H	[CH2]C(=O)C1CCC(=O)C(F)C1 + hydrogen atom, [H]	4.136
C-H	CC(=O)[C]1CCC(=O)C(F)C1 + hydrogen atom, [H]	3.890
C-H	CC(=O)C1[CH]CC(=O)C(F)C1 + hydrogen atom, [H]	4.246
C-H	CC(=O)C1C[CH]C(=O)C(F)C1 + hydrogen atom, [H]	3.938
C-H	CC(=O)C1CCC(=O)[C](F)C1 + hydrogen atom, [H]	3.794
C-H	CC(=O)C1[CH]C(F)C(=O)CC1 + hydrogen atom, [H]	4.290